Proton affinities (computed, isolated molecules, 298.15 K, ±2 kJ/mol)

C#CCC(=O)C1CO1:

ion formed: atom; proton affinity (kJ/mol)
- C#CCC(=[OH+])C1CO1: O; 821.1
- C#CCC(=O)C1C[OH+]1: O; 800.4

COC1CCN(C(C)=O)CC1:

- COC1CCN(C(C)=[OH+])CC1: O; 922.7

CC(C)CS(=O)(=O)NCC(N)=O:

- CC(C)CS(=O)(=O)NCC(N)=[OH+]: O; 892.8